Calculated electron affinities of radicals (gas phase, 298.15 K, ±0.02 eV)

| radical | anion | electron affinity (eV) |
| --- | --- | --- |
| [NH]CCC=NCC(N)=O | [NH-]CCC=NCC(N)=O | 1.288 |
| NCCC=N[CH]C(N)=O | NCCC=N[CH-]C(N)=O | 1.795 |
| [CH2]C(=O)Nc1c(C(C)C)sc(O)c1S(=O)(=O)Nc1cnc(O)cn1 | [CH2-]C(=O)Nc1c(C(C)C)sc(O)c1S(=O)(=O)Nc1cnc(O)cn1 | 2.589 |
| [O]C1CCCC1CCO | [O-]C1CCCC1CCO | 2.703 |
| [O]CCC1CCCC1O | [O-]CCC1CCCC1O | 2.768 |
| [NH]C(=O)CN=CCCN | [NH-]C(=O)CN=CCCN | 2.935 |
| CC(=O)Nc1c(C(C)C)sc([O])c1S(=O)(=O)Nc1cnc(O)cn1 | CC(=O)Nc1c(C(C)C)sc([O-])c1S(=O)(=O)Nc1cnc(O)cn1 | 3.185 |
| CC(=O)[N]c1c(C(C)C)sc(O)c1S(=O)(=O)Nc1cnc(O)cn1 | CC(=O)[N-]c1c(C(C)C)sc(O)c1S(=O)(=O)Nc1cnc(O)cn1 | 3.189 |
| CC(=O)Nc1c(C(C)C)sc(O)c1S(=O)(=O)Nc1cnc([O])cn1 | CC(=O)Nc1c(C(C)C)sc(O)c1S(=O)(=O)Nc1cnc([O-])cn1 | 3.321 |
| CC(=O)Nc1c(C(C)C)sc(O)c1S(=O)(=O)[N]c1cnc(O)cn1 | CC(=O)Nc1c(C(C)C)sc(O)c1S(=O)(=O)[N-]c1cnc(O)cn1 | 3.843 |
| O=C[CH]C(=O)C(O)[N+](=O)[O-] | O=C[CH-]C(=O)C(O)[N+](=O)[O-] | 3.860 |